**Enthalpies of isomers (calculated, isolated molecules, 298.15 K, ±1 kJ/mol)**

C5H9NO3

isomer: enthalpy above the lowest of these (kJ/mol)
CC(C)[C@H]1O[C@@H]1[N+](=O)[O-]: 0.0
CC(C)[C@H]1O[C@H]1[N+](=O)[O-]: 4.1

C11H22BrN3S

CN(C)[C@H]1C[C@H](SCBr)N[C@@H]2CCNC[C@@H]21: 0.0
CN(C)[C@H]1C[C@H](SCBr)N[C@H]2CCNC[C@@H]12: 2.8
CN(C)[C@H]1C[C@@H](SCBr)N[C@@H]2CCNC[C@H]21: 17.4
CN(C)[C@H]1C[C@@H](SCBr)N[C@H]2CCNC[C@@H]12: 18.9

C9H10O3

O=C[C@H](O)[C@H](O)c1ccccc1: 0.0
O=C[C@H](O)[C@@H](O)c1ccccc1: 2.3

C16H34N2O2Si

C[Si](C)(C)[C@H]1CNC[C@H]2CC[C@H](CCO)[C@@H](CCO)[C@@]21N: 0.0
C[Si](C)(C)[C@H]1CNC[C@H]2CC[C@@H](CCO)[C@H](CCO)[C@@]21N: 3.2
C[Si](C)(C)[C@H]1CNC[C@H]2CC[C@H](CCO)[C@@H](CCO)[C@]21N: 7.2
C[Si](C)(C)[C@H]1CNC[C@H]2CC[C@@H](CCO)[C@@H](CCO)[C@]21N: 28.4